## Reaction energies, calculated (isolated molecules, 298.15 K, machine-learned potential, ±0.5 kcal/mol)

reaction: heat of reaction (kcal/mol)
- CCC=CC[SiH3] + methane, C = C=CC[SiH3] + propane, CCC: 4.8
- CCC=CC[SiH3] + water, O = CCCC(O)C[SiH3]: -9.1
- CCC=CC[SiH3] + hydrogen bromide, Br = CCC(Br)CC[SiH3]: -17.2
- CCC=CC[SiH3] + water, O = CCC(O)CC[SiH3]: -9.4
- NN=CCCO + methane, C = CC=NN + ethanol, CCO: 4.5
- NN=CCCO + chlorine, ClCl = NN=CCC(O)Cl + hydrogen chloride, Cl: -34.1
- NN=CCCO + chlorine, ClCl = NN=CC(Cl)CO + hydrogen chloride, Cl: -29.7
- NN=CCCO = NN=CCC=O + hydrogen, [H][H]: 19.5